Heats of reaction (computed, isolated molecules, 298.15 K, from a machine-learned potential, ±4 kJ/mol)

| reaction | type | ΔH (kJ/mol) |
| --- | --- | --- |
| O=C(O)c1cc2cccc(-c3ccccc3)c2[nH]1 + CO -> COC(=O)c1cc2cccc(-c3ccccc3)c2[nH]1 + O | esterification with methanol | -20.9 |
| O=C(O)c1cc2cccc(-c3ccccc3)c2[nH]1 + ClCl -> O=C(O)c1[nH]c2c(-c3ccccc3)cccc2c1Cl + Cl | chlorination of the aromatic ring | -107.8 |
| O=C(O)c1cc2cccc(-c3ccccc3)c2[nH]1 + O[N+](=O)[O-] -> O=C(O)c1cc2ccc([N+](=O)[O-])c(-c3ccccc3)c2[nH]1 + O | nitration of the aromatic ring with nitric acid | -112.0 |
| O=C(O)c1cc2cccc(-c3ccccc3)c2[nH]1 -> c1ccc(-c2cccc3cc[nH]c23)cc1 + O=C=O | loss of carbon dioxide | -6.9 |
| O=C(O)c1cc2cccc(-c3ccccc3)c2[nH]1 + CN -> CNC(=O)c1cc2cccc(-c3ccccc3)c2[nH]1 + O | condensation of the acid with methylamine | -30.3 |
| O=C(O)c1cc2cccc(-c3ccccc3)c2[nH]1 + C -> Cc1cc2cccc(-c3ccccc3)c2[nH]1 + O=CO | exchange of groups with methane | 44.0 |
| O=C(O)c1cc2cccc(-c3ccccc3)c2[nH]1 + ClCl -> O=C(O)c1cc2c(Cl)ccc(-c3ccccc3)c2[nH]1 + Cl | chlorination of the aromatic ring | -124.9 |
| O=C(O)c1cc2cccc(-c3ccccc3)c2[nH]1 + O[N+](=O)[O-] -> O=C(O)c1[nH]c2c(-c3ccccc3)cccc2c1[N+](=O)[O-] + O | nitration of the aromatic ring with nitric acid | -120.6 |
| O=C(O)c1cc2cccc(C(=O)O)c2[nH]1 + C -> Cc1cc2cccc(C(=O)O)c2[nH]1 + O=CO | exchange of groups with methane | 37.4 |
| O=C(O)c1cc2cccc(C(=O)O)c2[nH]1 + CN -> CNC(=O)c1cccc2cc(C(=O)O)[nH]c12 + O | condensation of the acid with methylamine | -25.7 |
| O=C(O)c1cc2cccc(C(=O)O)c2[nH]1 + O[N+](=O)[O-] -> O=C(O)c1cc2cc([N+](=O)[O-])cc(C(=O)O)c2[nH]1 + O | nitration of the aromatic ring with nitric acid | -126.1 |
| O=C(O)c1cc2cccc(C(=O)O)c2[nH]1 + O[N+](=O)[O-] -> O=C(O)c1cc2ccc([N+](=O)[O-])c(C(=O)O)c2[nH]1 + O | nitration of the aromatic ring with nitric acid | -90.1 |
| O=C(O)c1cc2cccc(C(=O)O)c2[nH]1 + ClCl -> O=C(O)c1cc2cc(Cl)cc(C(=O)O)c2[nH]1 + Cl | chlorination of the aromatic ring | -118.1 |
| O=C(O)c1cc2cccc(C(=O)O)c2[nH]1 + CO -> COC(=O)c1cc2cccc(C(=O)O)c2[nH]1 + O | esterification with methanol | -21.1 |
| O=C(O)c1cc2cccc(C(=O)O)c2[nH]1 + CN -> CNC(=O)c1cc2cccc(C(=O)O)c2[nH]1 + O | condensation of the acid with methylamine | -29.2 |
| O=C(O)c1cc2cccc(C(=O)O)c2[nH]1 + ClCl -> O=C(O)c1[nH]c2c(C(=O)O)cccc2c1Cl + Cl | chlorination of the aromatic ring | -106.1 |
| O=C(O)c1cc2cccc(CO)c2[nH]1 + ClCl -> O=C(O)c1cc2c(Cl)ccc(CO)c2[nH]1 + Cl | chlorination of the aromatic ring | -124.7 |
| O=C(O)c1cc2cccc(CO)c2[nH]1 + CO -> COC(=O)c1cc2cccc(CO)c2[nH]1 + O | esterification with methanol | -20.7 |
| O=C(O)c1cc2cccc(CO)c2[nH]1 + ClCl -> O=C(O)c1cc2ccc(Cl)c(CO)c2[nH]1 + Cl | chlorination of the aromatic ring | -120.2 |
| O=C(O)c1cc2cccc(CO)c2[nH]1 + CN -> CNC(=O)c1cc2cccc(CO)c2[nH]1 + O | condensation of the acid with methylamine | -29.3 |
| O=C(O)c1cc2cccc(CO)c2[nH]1 + C -> Cc1cc2cccc(CO)c2[nH]1 + O=CO | exchange of groups with methane | 41.9 |
| O=C(O)c1cc2cccc(CO)c2[nH]1 + ClCl -> O=C(O)c1cc2cccc(C(O)Cl)c2[nH]1 + Cl | chlorination of a saturated carbon | -135.8 |
| O=C(O)c1cc2cccc(CO)c2[nH]1 + O[N+](=O)[O-] -> O=C(O)c1cc2cc([N+](=O)[O-])cc(CO)c2[nH]1 + O | nitration of the aromatic ring with nitric acid | -131.7 |
| O=C(O)c1cc2cccc(CO)c2[nH]1 + O[N+](=O)[O-] -> O=C(O)c1cc2c([N+](=O)[O-])ccc(CO)c2[nH]1 + O | nitration of the aromatic ring with nitric acid | -126.4 |
| O=C(O)c1cc2cccc(S)c2[nH]1 + O[N+](=O)[O-] -> O=C(O)c1[nH]c2c(S)cccc2c1[N+](=O)[O-] + O | nitration of the aromatic ring with nitric acid | -116.7 |
| O=C(O)c1cc2cccc(S)c2[nH]1 + ClCl -> O=C(O)c1cc2c(Cl)ccc(S)c2[nH]1 + Cl | chlorination of the aromatic ring | -123.7 |
| O=C(O)c1cc2cccc(S)c2[nH]1 + CN -> CNC(=O)c1cc2cccc(S)c2[nH]1 + O | condensation of the acid with methylamine | -30.3 |
| O=C(O)c1cc2cccc(S)c2[nH]1 + O[N+](=O)[O-] -> O=C(O)c1cc2c([N+](=O)[O-])ccc(S)c2[nH]1 + O | nitration of the aromatic ring with nitric acid | -123.6 |
| O=C(O)c1cc2cccc(S)c2[nH]1 + ClCl -> O=C(O)c1cc2cc(Cl)cc(S)c2[nH]1 + Cl | chlorination of the aromatic ring | -119.3 |
| O=C(O)c1cc2cccc(S)c2[nH]1 + CO -> COC(=O)c1cc2cccc(S)c2[nH]1 + O | esterification with methanol | -21.1 |
| O=C(O)c1cc2cccc(S)c2[nH]1 -> Sc1cccc2cc[nH]c12 + O=C=O | loss of carbon dioxide | -9.1 |
| O=C(O)c1cc2cccc(S)c2[nH]1 + C -> Cc1cc2cccc(S)c2[nH]1 + O=CO | exchange of groups with methane | 41.5 |